Conformers, computed (isolated molecules, atoms numbered as in the SMILES, hydrogens last, machine-learned potential, ±0.004 eV)

**NC(=O)[C@@H]1C[C@H](C=O)CO1**

{"conformer": "1", "shape": "H11-N1-C2-O3 9°; N1-C2-C4-C5 123°; C5-C6-C7-O8 -4°", "relative_energy_ev": 0.000}
{"conformer": "2", "shape": "H11-N1-C2-O3 -5°; N1-C2-C4-C5 138°; C5-C6-C7-O8 128°", "relative_energy_ev": 0.011}
{"conformer": "3", "shape": "H11-N1-C2-O3 -173°; N1-C2-C4-C5 114°; C5-C6-C7-O8 126°", "relative_energy_ev": 0.015}
{"conformer": "4", "shape": "H11-N1-C2-O3 -6°; N1-C2-C4-C5 112°; C5-C6-C7-O8 125°", "relative_energy_ev": 0.033}
{"conformer": "5", "shape": "H11-N1-C2-O3 -171°; N1-C2-C4-C5 114°; C5-C6-C7-O8 -15°", "relative_energy_ev": 0.055}

**COCC=C=CCc1ccc(OC)cc1**

{"conformer": "1", "shape": "C1-O2-C3-C4 -69°; O2-C3-C4-C5 122°; C5-C6-C7-C8 5°; C6-C7-C8-C9 99°; C10-C11-O12-C13 -180°", "relative_energy_ev": 0.000}
{"conformer": "2", "shape": "C1-O2-C3-C4 -71°; O2-C3-C4-C5 119°; C5-C6-C7-C8 115°; C6-C7-C8-C9 97°; C10-C11-O12-C13 -179°", "relative_energy_ev": 0.072}
{"conformer": "3", "shape": "C1-O2-C3-C4 70°; O2-C3-C4-C5 -120°; C5-C6-C7-C8 -117°; C6-C7-C8-C9 -107°; C10-C11-O12-C13 1°", "relative_energy_ev": 0.080}
{"conformer": "4", "shape": "C1-O2-C3-C4 71°; O2-C3-C4-C5 -117°; C5-C6-C7-C8 119°; C6-C7-C8-C9 100°; C10-C11-O12-C13 -179°", "relative_energy_ev": 0.082}
{"conformer": "5", "shape": "C1-O2-C3-C4 176°; O2-C3-C4-C5 119°; C5-C6-C7-C8 113°; C6-C7-C8-C9 98°; C10-C11-O12-C13 178°", "relative_energy_ev": 0.105}

**CC(=O)N1CCC(C(C)(C)C)CC1**

{"conformer": "1", "shape": "C1-C2-N4-C5 11°; C6-C7-C8-C9 63°", "relative_energy_ev": 0.000}
{"conformer": "2", "shape": "C1-C2-N4-C5 2°; C6-C7-C8-C9 168°", "relative_energy_ev": 0.175}